Dissociation curves, computed (gas phase, molecules kept rigid in the shapes that they have in contact, zero with the same shapes far apart, machine-learned potential, ±0.1 kcal/mol)

Br and CC(C)=O, Br···O:

{"distance_angstrom": 2.88, "interaction_energy_kcal_per_mol": -2.7}
{"distance_angstrom": 3.08, "interaction_energy_kcal_per_mol": -5.8}
{"distance_angstrom": 3.28, "interaction_energy_kcal_per_mol": -6.5}
{"distance_angstrom": 3.48, "interaction_energy_kcal_per_mol": -6.1}
{"distance_angstrom": 3.68, "interaction_energy_kcal_per_mol": -5.3}
{"distance_angstrom": 3.98, "interaction_energy_kcal_per_mol": -4.1}
{"distance_angstrom": 4.28, "interaction_energy_kcal_per_mol": -3.0}
{"distance_angstrom": 4.78, "interaction_energy_kcal_per_mol": -1.8}
{"distance_angstrom": 5.28, "interaction_energy_kcal_per_mol": -1.1}
{"distance_angstrom": 6.28, "interaction_energy_kcal_per_mol": -0.5}
{"distance_angstrom": 7.28, "interaction_energy_kcal_per_mol": -0.2}
{"distance_angstrom": 9.28, "interaction_energy_kcal_per_mol": -0.1}

S=C=NCBr and COC=O, Br···C:

{"distance_angstrom": 3.41, "interaction_energy_kcal_per_mol": -3.5}
{"distance_angstrom": 3.61, "interaction_energy_kcal_per_mol": -5.9}
{"distance_angstrom": 3.81, "interaction_energy_kcal_per_mol": -6.4}
{"distance_angstrom": 4.01, "interaction_energy_kcal_per_mol": -6.1}
{"distance_angstrom": 4.21, "interaction_energy_kcal_per_mol": -5.5}
{"distance_angstrom": 4.51, "interaction_energy_kcal_per_mol": -4.3}
{"distance_angstrom": 4.81, "interaction_energy_kcal_per_mol": -3.4}
{"distance_angstrom": 5.31, "interaction_energy_kcal_per_mol": -2.2}
{"distance_angstrom": 5.81, "interaction_energy_kcal_per_mol": -1.4}
{"distance_angstrom": 6.81, "interaction_energy_kcal_per_mol": -0.6}
{"distance_angstrom": 7.81, "interaction_energy_kcal_per_mol": -0.3}
{"distance_angstrom": 9.81, "interaction_energy_kcal_per_mol": -0.1}

NC(N)=[NH2+] and c1ccncc1, H···N:

{"distance_angstrom": 1.59, "interaction_energy_kcal_per_mol": -18.8}
{"distance_angstrom": 1.79, "interaction_energy_kcal_per_mol": -23.2}
{"distance_angstrom": 1.99, "interaction_energy_kcal_per_mol": -24.2}
{"distance_angstrom": 2.19, "interaction_energy_kcal_per_mol": -23.5}
{"distance_angstrom": 2.39, "interaction_energy_kcal_per_mol": -22.0}
{"distance_angstrom": 2.69, "interaction_energy_kcal_per_mol": -19.0}
{"distance_angstrom": 2.99, "interaction_energy_kcal_per_mol": -16.0}
{"distance_angstrom": 3.49, "interaction_energy_kcal_per_mol": -11.8}
{"distance_angstrom": 3.99, "interaction_energy_kcal_per_mol": -8.8}
{"distance_angstrom": 4.99, "interaction_energy_kcal_per_mol": -5.3}
{"distance_angstrom": 5.99, "interaction_energy_kcal_per_mol": -3.5}
{"distance_angstrom": 7.99, "interaction_energy_kcal_per_mol": -1.9}

C=C[C@@H]1C=N1 and CC, C···C:

{"distance_angstrom": 3.28, "interaction_energy_kcal_per_mol": -0.5}
{"distance_angstrom": 3.48, "interaction_energy_kcal_per_mol": -1.5}
{"distance_angstrom": 3.68, "interaction_energy_kcal_per_mol": -1.7}
{"distance_angstrom": 3.88, "interaction_energy_kcal_per_mol": -1.6}
{"distance_angstrom": 4.08, "interaction_energy_kcal_per_mol": -1.3}
{"distance_angstrom": 4.38, "interaction_energy_kcal_per_mol": -1.0}
{"distance_angstrom": 4.68, "interaction_energy_kcal_per_mol": -0.7}
{"distance_angstrom": 5.18, "interaction_energy_kcal_per_mol": -0.4}
{"distance_angstrom": 5.68, "interaction_energy_kcal_per_mol": -0.2}
{"distance_angstrom": 6.68, "interaction_energy_kcal_per_mol": -0.1}
{"distance_angstrom": 7.68, "interaction_energy_kcal_per_mol": 0.0}
{"distance_angstrom": 9.68, "interaction_energy_kcal_per_mol": 0.0}

COC(=S)CN and Br, N···H:

{"distance_angstrom": 1.19, "interaction_energy_kcal_per_mol": -2.8}
{"distance_angstrom": 1.39, "interaction_energy_kcal_per_mol": -9.6}
{"distance_angstrom": 1.59, "interaction_energy_kcal_per_mol": -10.9}
{"distance_angstrom": 1.79, "interaction_energy_kcal_per_mol": -10.2}
{"distance_angstrom": 1.99, "interaction_energy_kcal_per_mol": -8.8}
{"distance_angstrom": 2.29, "interaction_energy_kcal_per_mol": -6.6}
{"distance_angstrom": 2.59, "interaction_energy_kcal_per_mol": -4.8}
{"distance_angstrom": 3.09, "interaction_energy_kcal_per_mol": -2.7}
{"distance_angstrom": 3.59, "interaction_energy_kcal_per_mol": -1.6}
{"distance_angstrom": 4.59, "interaction_energy_kcal_per_mol": -0.6}
{"distance_angstrom": 5.59, "interaction_energy_kcal_per_mol": -0.3}
{"distance_angstrom": 7.59, "interaction_energy_kcal_per_mol": -0.1}

CS(=O)(=O)C=N and N#Cc1ccccc1, S···N:

{"distance_angstrom": 3.28, "interaction_energy_kcal_per_mol": -6.0}
{"distance_angstrom": 3.48, "interaction_energy_kcal_per_mol": -8.0}
{"distance_angstrom": 3.68, "interaction_energy_kcal_per_mol": -8.5}
{"distance_angstrom": 3.88, "interaction_energy_kcal_per_mol": -8.2}
{"distance_angstrom": 4.08, "interaction_energy_kcal_per_mol": -7.5}
{"distance_angstrom": 4.38, "interaction_energy_kcal_per_mol": -6.2}
{"distance_angstrom": 4.68, "interaction_energy_kcal_per_mol": -5.0}
{"distance_angstrom": 5.18, "interaction_energy_kcal_per_mol": -3.4}
{"distance_angstrom": 5.68, "interaction_energy_kcal_per_mol": -2.4}
{"distance_angstrom": 6.68, "interaction_energy_kcal_per_mol": -1.2}
{"distance_angstrom": 7.68, "interaction_energy_kcal_per_mol": -0.7}
{"distance_angstrom": 9.68, "interaction_energy_kcal_per_mol": -0.3}